Computed bonds broken and formed (isolated molecules, 298.15 K, bond dissociation enthalpies in kcal/mol, ±0.5 kcal/mol)

O=C1CC(O)CN1C(F)(F)F + hydrogen chloride, Cl -> O=C1CC(O)(Cl)CN1C(F)(F)F + hydrogen, [H][H]
Broken: C-H in O=C1CC(O)CN1C(F)(F)F 95.5, Cl-H in hydrogen chloride, Cl 103.0
Formed: C-Cl in O=C1CC(O)(Cl)CN1C(F)(F)F 82.2, H-H in hydrogen, [H][H] 104.1
ΔH = 198.5 - 186.3 = 12.2 kcal/mol

O=C1CC(O)CN1F + ammonia, N -> NC1CC(=O)N(F)C1 + water, O
Broken: C-O in O=C1CC(O)CN1F 94.2, N-H in ammonia, N 107.2
Formed: C-N in NC1CC(=O)N(F)C1 85.6, O-H in water, O 118.6
ΔH = 201.4 - 204.2 = -2.8 kcal/mol

O=C1CC(O)CN1c1ccccc1 + hydrogen bromide, Br -> O=C1CC(O)CN1Br + benzene, c1ccccc1
Broken: N-C in O=C1CC(O)CN1c1ccccc1 109.0, Br-H in hydrogen bromide, Br 87.2
Formed: N-Br in O=C1CC(O)CN1Br 54.5, C-H in benzene, c1ccccc1 112.6
ΔH = 196.2 - 167.1 = 29.1 kcal/mol

O=C1CC(S)CN1C1CC1 + chloromethane, CCl -> CN1CC(S)CC1=O + chlorocyclopropane, ClC1CC1
Broken: N-C in O=C1CC(S)CN1C1CC1 103.5, C-Cl in chloromethane, CCl 83.6
Formed: N-C in CN1CC(S)CC1=O 94.3, C-Cl in chlorocyclopropane, ClC1CC1 91.7
ΔH = 187.1 - 186.0 = 1.1 kcal/mol